Geometry and vibrations, computed (isolated molecules, Å, at the energy minimum):

CC(=O)/C=C(/C1CC1)[N+](=O)[O-], C7H9NO3:

Vibrational wavenumbers, cm⁻¹: 32, 54, 65, 107, 143, 173, 216, 241, 271, 334, 379, 472, 535, 573, 635, 700, 740, 792, 823, 843, 870, 895, 925, 961, 1012, 1051, 1062, 1077, 1094, 1131, 1168, 1204, 1228, 1282, 1297, 1405, 1408, 1418, 1476, 1485, 1490, 1516, 1593, 1708, 1733, 3053, 3128, 3156, 3161, 3169, 3170, 3194, 3245, 3257
Zero-point energy: 407.6 kJ/mol
Entropy at 298.15 K (vibrations below 60 cm^-1 counted as 60): 440.7 J/(mol K)
Rotational constants (GHz): 1.547, 0.870, 0.635

20
CC(=O)/C=C(/C1CC1)[N+](=O)[O-]
O -0.280 2.084 -0.790
O 1.615 1.255 -1.462
C -1.861 -0.868 -1.654
C 0.186 -0.119 -0.299
H 0.095 -1.368 1.336
C 0.933 0.471 2.083
H 0.731 2.505 1.446
O 0.909 0.014 3.209
C -0.394 -1.010 -1.320
H 0.269 -1.213 -2.151
C -1.364 -2.083 -0.928
C 1.509 1.830 1.800
H -2.421 -0.142 -1.085
H -2.141 -0.962 -2.691
N 0.543 1.187 -0.881
H -1.304 -3.015 -1.469
H 1.936 2.217 2.719
H 2.276 1.774 1.028
H -1.619 -2.176 0.116
C 0.380 -0.382 0.994

CC(=O)/C=C(\C1CC1)[N+](=O)[O-], C7H9NO3:

Vibrational wavenumbers, cm⁻¹: 32, 55, 74, 119, 129, 147, 176, 240, 280, 337, 395, 502, 518, 565, 600, 736, 742, 774, 813, 837, 903, 909, 925, 953, 985, 1034, 1064, 1069, 1090, 1117, 1136, 1199, 1209, 1228, 1342, 1375, 1397, 1431, 1473, 1474, 1483, 1516, 1594, 1698, 1764, 3042, 3111, 3149, 3159, 3168, 3185, 3194, 3240, 3254
Zero-point energy: 406.4 kJ/mol
Entropy at 298.15 K (vibrations below 60 cm^-1 counted as 60): 442.2 J/(mol K)
Rotational constants (GHz): 1.551, 0.874, 0.624

20
CC(=O)/C=C(\C1CC1)[N+](=O)[O-]
O 0.712 0.414 2.077
C -0.875 1.178 -0.377
H 1.334 1.247 -0.548
H -1.639 1.707 0.173
H -0.216 1.081 -2.495
C -0.206 -1.110 0.512
C 1.929 -1.617 1.772
H 1.525 -2.561 2.139
C 0.448 1.864 -0.531
H 0.568 2.812 -0.033
C -0.482 1.769 -1.705
H -1.012 2.651 -2.028
O -1.826 -2.119 -1.395
H 2.458 -1.834 0.844
N -1.958 -0.939 -1.107
H 2.611 -1.196 2.503
C 0.805 -0.652 1.509
O -2.894 -0.233 -1.449
H -0.356 -2.175 0.394
C -0.926 -0.287 -0.254

CC(=O)/C=C(/Cl)C1CC1, C7H9ClO:

Vibrational wavenumbers, cm⁻¹: 28, 54, 159, 170, 230, 271, 279, 289, 361, 521, 549, 561, 606, 710, 788, 826, 839, 877, 907, 920, 982, 1029, 1048, 1062, 1089, 1126, 1169, 1209, 1233, 1291, 1329, 1396, 1413, 1470, 1486, 1495, 1507, 1654, 1716, 3045, 3121, 3157, 3161, 3162, 3195, 3248, 3253, 3264
Zero-point energy: 378.3 kJ/mol
Entropy at 298.15 K (vibrations below 60 cm^-1 counted as 60): 403.4 J/(mol K)
Rotational constants (GHz): 2.122, 0.890, 0.662

18
CC(=O)/C=C(/Cl)C1CC1
H -1.310 0.890 3.105
C -0.167 0.005 -0.900
H -1.571 -0.081 1.638
O 0.980 0.081 3.395
H 2.225 -0.815 1.496
H -0.910 0.488 -0.292
C 0.473 0.109 2.288
C 1.277 -0.417 1.161
H 0.937 0.536 -2.754
H -0.162 -1.662 -2.366
C 1.012 -0.465 -0.156
Cl 2.246 -1.192 -1.150
C -0.706 -0.777 -2.077
H -0.663 1.392 -2.548
C -0.045 0.542 -2.308
H -0.913 1.553 1.508
C -0.923 0.651 2.119
H -1.779 -0.839 -2.161

CC(=O)/C=C(\Cl)C1CC1, C7H9ClO:

Vibrational wavenumbers, cm⁻¹: 31, 59, 116, 158, 220, 230, 261, 299, 414, 467, 556, 574, 603, 697, 784, 822, 850, 869, 895, 948, 1004, 1049, 1052, 1064, 1091, 1130, 1155, 1203, 1229, 1291, 1294, 1404, 1408, 1469, 1474, 1484, 1515, 1673, 1720, 3056, 3132, 3152, 3160, 3166, 3169, 3188, 3242, 3254
Zero-point energy: 377.3 kJ/mol
Entropy at 298.15 K (vibrations below 60 cm^-1 counted as 60): 407.7 J/(mol K)
Rotational constants (GHz): 2.035, 0.934, 0.675

18
CC(=O)/C=C(\Cl)C1CC1
H -0.056 -1.035 1.257
C 1.967 -1.498 -0.455
C 1.652 -0.896 -1.794
H -2.037 2.336 1.144
H 2.456 -0.736 -2.495
H -3.522 1.402 1.451
C -1.773 0.226 1.402
H 0.696 -1.142 -2.231
C -2.570 1.411 0.931
Cl -0.069 1.993 -0.835
H 1.237 -2.169 -0.031
H 2.994 -1.746 -0.235
C 1.627 -0.042 -0.550
H 2.444 0.661 -0.452
C 0.331 0.483 -0.074
H -2.724 1.373 -0.146
O -2.204 -0.499 2.281
C -0.450 -0.122 0.831

CC(=O)/C=C(/c1ccc(C(F)(F)F)cc1)C1CC1, C14H13F3O:

Vibrational wavenumbers, cm⁻¹: 3, 19, 34, 39, 59, 75, 121, 127, 146, 173, 209, 231, 258, 308, 314, 342, 402, 407, 411, 472, 537, 560, 580, 589, 621, 632, 684, 693, 726, 764, 781, 800, 841, 855, 860, 868, 877, 912, 931, 977, 988, 994, 1007, 1039, 1042, 1054, 1085, 1090, 1124, 1152, 1160, 1179, 1202, 1205, 1207, 1212, 1224, 1314, 1315, 1340, 1351, 1358, 1392, 1432, 1436, 1472, 1474, 1484, 1509, 1555, 1619, 1647, 1670, 1742, 3041, 3110, 3150, 3154, 3159, 3167, 3189, 3189, 3208, 3215, 3238, 3239, 3253
Zero-point energy: 625.8 kJ/mol
Entropy at 298.15 K (vibrations below 60 cm^-1 counted as 60): 559.6 J/(mol K)
Rotational constants (GHz): 0.884, 0.183, 0.167

31
CC(=O)/C=C(/c1ccc(C(F)(F)F)cc1)C1CC1
H -2.368 1.046 -0.527
H 2.383 2.458 4.393
F -1.143 -4.864 -1.765
H -1.595 -1.042 1.060
C 2.223 1.608 3.738
F -1.321 -3.654 -3.534
O 0.825 3.121 2.550
C -0.824 2.398 -1.332
C -1.148 -2.409 -0.532
H 1.819 0.769 4.305
C -0.556 2.166 0.141
H -0.367 3.044 0.734
C 0.613 -1.726 -2.033
C 0.945 0.894 1.689
C 0.773 -0.553 -1.308
C 0.155 0.958 0.597
F 0.609 -4.376 -2.922
H 1.408 -0.059 1.915
C 1.270 1.991 2.631
H -0.739 3.418 -1.673
H -1.888 -3.136 -0.230
H 1.527 0.165 -1.601
C -0.982 -1.234 0.190
H -2.658 2.807 -0.147
H -0.493 1.648 -2.033
C -1.956 2.039 -0.431
C -0.350 -2.651 -1.643
H 1.238 -1.925 -2.891
C -0.024 -0.295 -0.191
C -0.550 -3.891 -2.462
H 3.172 1.282 3.311